## Calculated acidities of CSc1ncc(S)cn1 (gas phase, 298.15 K, ±0.5 kcal/mol)

ion formed: atom, deprotonation enthalpy (kcal/mol)
CSc1ncc([S-])cn1: S, 328.0